Isomers (computed, gas phase, 298.15 K, machine-learned potential, ±0.009 eV):

C5H10O4SSi

isomer,enthalpy above the lowest of these (eV)
CS(=O)(=O)[C@@H]1COC(=O)[C@H]1[SiH3],0.000
CS(=O)(=O)[C@@H]1COC(=O)[C@@H]1[SiH3],0.041

C10H16

isomer,enthalpy above the lowest of these (eV)
C#C[C@@H]1CCC[C@@H]1C(C)C,0.000
C#C[C@@H]1CCC[C@H]1C(C)C,0.015

C5H10BrNO

isomer,enthalpy above the lowest of these (eV)
CO/C=C\N(C)CBr,0.011
CO/C=C/N(C)CBr,0.000